# Conformers, calculated (gas phase, atoms numbered as in the SMILES, hydrogens last, ±0.1 kcal/mol)

## CC#C[C@H]1C(=O)OC[C@@H]1CC

conformer: shape, relative energy (kcal/mol)
- 1: C8-C9-C10-C11 64°, 0.00
- 2: C8-C9-C10-C11 178°, 0.33
- 3: C8-C9-C10-C11 177°, 0.65
- 4: C8-C9-C10-C11 71°, 0.65
- 5: C8-C9-C10-C11 -56°, 1.06

## CS[C@]1(C#N)CS[C@@H](/C=C/c2cc(O)ns2)C1

- 1: C1-S2-C3-C4 -52°; S7-C8-C9-C10 -117°; C9-C10-C11-C12 177°; C12-C13-O14-H27 180°, 0.00
- 2: C1-S2-C3-C4 55°; S7-C8-C9-C10 -117°; C9-C10-C11-C12 176°; C12-C13-O14-H27 180°, 0.19
- 3: C1-S2-C3-C4 55°; S7-C8-C9-C10 -116°; C9-C10-C11-C12 -7°; C12-C13-O14-H27 -180°, 0.53
- 4: C1-S2-C3-C4 -56°; S7-C8-C9-C10 -117°; C9-C10-C11-C12 177°; C12-C13-O14-H27 180°, 0.60
- 5: C1-S2-C3-C4 55°; S7-C8-C9-C10 -116°; C9-C10-C11-C12 -7°; C12-C13-O14-H27 -180°, 0.77

## C=C[C@]1(Oc2cc3nc(F)ncc3nc2F)CC[C@H](/C=N\O)C1

- 1: C1-C2-C3-O4 -139°; C2-C3-O4-C5 68°; C3-O4-C5-C6 -10°; C18-C19-C20-N21 163°; C20-N21-O22-H35 -178°, 0.00
- 2: C1-C2-C3-O4 -15°; C2-C3-O4-C5 -72°; C3-O4-C5-C6 15°; C18-C19-C20-N21 164°; C20-N21-O22-H35 -177°, 0.27
- 3: C1-C2-C3-O4 150°; C2-C3-O4-C5 -65°; C3-O4-C5-C6 2°; C18-C19-C20-N21 84°; C20-N21-O22-H35 178°, 0.35
- 4: C1-C2-C3-O4 152°; C2-C3-O4-C5 -65°; C3-O4-C5-C6 1°; C18-C19-C20-N21 106°; C20-N21-O22-H35 179°, 0.47
- 5: C1-C2-C3-O4 -16°; C2-C3-O4-C5 -68°; C3-O4-C5-C6 5°; C18-C19-C20-N21 -60°; C20-N21-O22-H35 180°, 1.30

## C=C[C@]1(Oc2cc3nc(F)ncc3nc2F)CC[C@@H](/C=N\O)C1

- 1: C1-C2-C3-O4 -141°; C2-C3-O4-C5 69°; C3-O4-C5-C6 -13°; C18-C19-C20-N21 -171°; C20-N21-O22-H35 178°, 0.00
- 2: C1-C2-C3-O4 -15°; C2-C3-O4-C5 -72°; C3-O4-C5-C6 16°; C18-C19-C20-N21 -131°; C20-N21-O22-H35 179°, 0.88
- 3: C1-C2-C3-O4 -14°; C2-C3-O4-C5 -70°; C3-O4-C5-C6 7°; C18-C19-C20-N21 -77°; C20-N21-O22-H35 -178°, 1.22
- 4: C1-C2-C3-O4 -149°; C2-C3-O4-C5 65°; C3-O4-C5-C6 -1°; C18-C19-C20-N21 -127°; C20-N21-O22-H35 179°, 1.23
- 5: C1-C2-C3-O4 -145°; C2-C3-O4-C5 64°; C3-O4-C5-C6 3°; C18-C19-C20-N21 -173°; C20-N21-O22-H35 178°, 1.54

## C=C[C@]12CSCN[C@H]1CCCC[C@]2(F)C(C)C

- 1: C1-C2-C3-C4 142°; C12-C13-C15-C16 -40°, 0.00
- 2: C1-C2-C3-C4 -15°; C12-C13-C15-C16 83°; C2 on C3 axial; C13 on C3 equatorial; C9 on C8 axial, 1.12
- 3: C1-C2-C3-C4 148°; C12-C13-C15-C16 65°, 1.48
- 4: C1-C2-C3-C4 172°; C12-C13-C15-C16 -171°; C2 on C3 axial; C13 on C3 equatorial; C9 on C8 axial, 2.63
- 5: C1-C2-C3-C4 144°; C12-C13-C15-C16 -55°; C2 on C3 axial; C13 on C3 equatorial; C9 on C8 axial, 2.86

## C=C[C@]12CSCN[C@@H]1CCCC[C@]2(F)C(C)C

- 1: C1-C2-C3-C4 156°; C12-C13-C15-C16 59°; C2 on C3 axial; C13 on C3 equatorial; C9 on C8 equatorial, 0.00
- 2: C1-C2-C3-C4 -9°; C12-C13-C15-C16 -70°; C2 on C3 axial; C13 on C3 equatorial; C9 on C8 equatorial, 2.73
- 3: C1-C2-C3-C4 -4°; C12-C13-C15-C16 -70°; C2 on C3 axial; C13 on C3 equatorial; C9 on C8 equatorial, 2.91
- 4: C1-C2-C3-C4 -11°; C12-C13-C15-C16 85°; C2 on C3 axial; C13 on C3 equatorial; C9 on C8 equatorial, 3.30
- 5: C1-C2-C3-C4 44°; C12-C13-C15-C16 -75°, 3.42